Deprotonation enthalpies of CSN1CCC(N)CC1=O, computed (gas phase, 298.15 K, ±0.5 kcal/mol):

ion formed: atom | deprotonation enthalpy (kcal/mol)
CSN1CCC(N)[CH-]C1=O: C | 364.8
CSN1CCC([NH-])CC1=O: N | 381.1